# Reaction enthalpies from bond strengths (calculated, isolated molecules, 298.15 K, bond dissociation enthalpies in kcal/mol, ±0.6 kcal/mol)

NC(=O)c1ccc(F)cn1 + water (O) -> Oc1ccc(F)cn1 + formamide (NC=O)
Broken: C-C in NC(=O)c1ccc(F)cn1 101.0, O-H in water (O) 118.6
Formed: C-O in Oc1ccc(F)cn1 114.8, C-H in formamide (NC=O) 93.8
ΔH = 219.6 - 208.6 = 11.0 kcal/mol

CC(=O)OCC(=O)Nc1cccc(S(C)(=O)=O)c1 + hydrogen ([H][H]) -> CC(=O)Nc1cccc(S(C)(=O)=O)c1 + acetic acid (CC(=O)O)
Broken: C-O in CC(=O)OCC(=O)Nc1cccc(S(C)(=O)=O)c1 84.6, H-H in hydrogen ([H][H]) 104.1
Formed: C-H in CC(=O)Nc1cccc(S(C)(=O)=O)c1 98.6, O-H in acetic acid (CC(=O)O) 109.3
ΔH = 188.7 - 207.9 = -19.2 kcal/mol